Heats of reaction (calculated, gas phase, 298.15 K, ±3 kJ/mol)

reaction: ΔH (kJ/mol), ΔG (kJ/mol)
C#CCn1cccc1 + O[N+](=O)[O-] (nitric acid) -> C#CCn1ccc([N+](=O)[O-])c1 + O (water): -130, -124
C#CCn1cccc1 + ClCl (chlorine) -> C#CCn1cccc1Cl + Cl (hydrogen chloride): -114, -112
C#CCn1cccc1 + O[N+](=O)[O-] (nitric acid) -> C#CCn1cccc1[N+](=O)[O-] + O (water): -122, -114
C#CCn1cccc1 + [H][H] (hydrogen) -> C=CCn1cccc1: -184, -145
C#Cn1cccc1 + [H][H] (hydrogen) -> C=Cn1cccc1: -206, -171
C#Cn1cccc1 + O[N+](=O)[O-] (nitric acid) -> C#Cn1cccc1[N+](=O)[O-] + O (water): -102, -98
C#Cn1cccc1 + ClCl (chlorine) -> C#Cn1ccc(Cl)c1 + Cl (hydrogen chloride): -111, -111
C#Cn1cccc1 + ClCl (chlorine) -> C#Cn1cccc1Cl + Cl (hydrogen chloride): -108, -108
C=C(C)n1cccc1 + [H][H] (hydrogen) -> CC(C)n1cccc1: -115, -80
C=C(C)n1cccc1 + ClCl (chlorine) -> C=C(C)n1cccc1Cl + Cl (hydrogen chloride): -104, -103
C=C(C)n1cccc1 + O[N+](=O)[O-] (nitric acid) -> C=C(C)n1ccc([N+](=O)[O-])c1 + O (water): -130, -124
C=C(C)n1cccc1 + Br (hydrogen bromide) -> CC(CBr)n1cccc1: -56, -13
C=CCn1cccc1 + C=CC=C (1,3-butadiene) -> C1=CCC(Cn2cccc2)CC1: -170, -108
C=CCn1cccc1 + Br (hydrogen bromide) -> CC(Br)Cn1cccc1: -83, -38
C=CCn1cccc1 + O[N+](=O)[O-] (nitric acid) -> C=CCn1cccc1[N+](=O)[O-] + O (water): -119, -113
C=CCn1cccc1 + C (methane) -> C=CC (propene) + Cn1cccc1: 18, 7
C=Cn1cccc1 + O (water) -> CC(O)n1cccc1: -55, -8
C=Cn1cccc1 + Cl (hydrogen chloride) -> CC(Cl)n1cccc1: -60, -15
C=Cn1cccc1 + ClCl (chlorine) -> C=Cn1cccc1Cl + Cl (hydrogen chloride): -111, -109
C=Cn1cccc1 + C=CC=C (1,3-butadiene) -> C1=CCC(n2cccc2)CC1: -160, -99
CC(=O)Cn1cccc1 + C (methane) -> CC=O (acetaldehyde) + CCn1cccc1: 33, 24
CC(=O)Cn1cccc1 + C#N (hydrogen cyanide) -> CC(O)(C#N)Cn1cccc1: -53, -3
CC(=O)Cn1cccc1 + C (methane) -> CC(C)=O (acetone) + Cn1cccc1: 12, 0
CC(=O)Cn1cccc1 + ClCl (chlorine) -> CC(=O)C(Cl)n1cccc1 + Cl (hydrogen chloride): -108, -105